**Bonds broken and formed (calculated, isolated molecules, 298.15 K, bond dissociation enthalpies in kJ/mol, ±2 kJ/mol)**

CP(C)C=CCOO + methane, C -> CP(C)C + C=CCOO; broken P-C in CP(C)C=CCOO 360.4, C-H in methane, C 438.0; formed P-C in CP(C)C 310.6, C-H in C=CCOO 466.6; ΔH 798.4 - 777.2 = 21.2 kJ/mol